Conformers of O=C(Nc1cnccn1)c1cccs1 (computed, isolated molecules, atoms numbered as in the SMILES, hydrogens last, ±0.004 eV):

conformer: shape | energy above the lowest (eV)
1: O1-C2-N3-C4 1°; C2-N3-C4-C5 4°; O1-C2-C10-C11 -172° | 0.000
2: O1-C2-N3-C4 0°; C2-N3-C4-C5 180°; O1-C2-C10-C11 0° | 0.346